## Bonds broken and formed (computed, gas phase, 298.15 K, bond dissociation enthalpies in kJ/mol, machine-learned potential, ±2 kJ/mol)

COCC(C=O)OC(F)(F)F + [H][H] -> O=CC(CO)OC(F)(F)F + C: ΔH -95.8 kJ/mol
  broken: O-C in COCC(C=O)OC(F)(F)F 356.2, H-H in [H][H] 435.4
  formed: O-H in O=CC(CO)OC(F)(F)F 449.4, C-H in C 438.0

COc1ccc(C[SiH2]c2ccc(C)cc2)cc1 + [H][H] -> COc1ccc(C[SiH3])cc1 + Cc1ccccc1: ΔH 1.9 kJ/mol
  broken: Si-C in COc1ccc(C[SiH2]c2ccc(C)cc2)cc1 424.3, H-H in [H][H] 435.4
  formed: Si-H in COc1ccc(C[SiH3])cc1 385.4, C-H in Cc1ccccc1 472.4